# Conformers (computed, gas phase, atoms numbered as in the SMILES, hydrogens last, from a machine-learned potential, ±0.4 kJ/mol)

## C=C/C=C(\C=O)C(=O)c1ccc(OC)cc1

conformer: shape | relative energy (kJ/mol)
1: C1-C2-C3-C4 -179°; C3-C4-C5-O6 -11°; C3-C4-C7-O8 -139°; C4-C7-C9-C10 -158°; C11-C12-O13-C14 -179° | 0.0
2: C1-C2-C3-C4 179°; C3-C4-C5-O6 11°; C3-C4-C7-O8 140°; C4-C7-C9-C10 -26°; C11-C12-O13-C14 -179° | 0.1
3: C1-C2-C3-C4 179°; C3-C4-C5-O6 -17°; C3-C4-C7-O8 -33°; C4-C7-C9-C10 -24°; C11-C12-O13-C14 0° | 5.3
4: C1-C2-C3-C4 -179°; C3-C4-C5-O6 15°; C3-C4-C7-O8 32°; C4-C7-C9-C10 -157°; C11-C12-O13-C14 1° | 5.7

## CCOc1ccc(NC(=O)c2ccccc2C)cc1

1: C1-C2-O3-C4 180°; C2-O3-C4-C5 -179°; C6-C7-N8-C9 -169°; C7-N8-C9-O10 0°; N8-C9-C11-C12 46° | 0.0
2: C1-C2-O3-C4 180°; C2-O3-C4-C5 0°; C6-C7-N8-C9 -169°; C7-N8-C9-O10 -1°; N8-C9-C11-C12 45° | 1.2
3: C1-C2-O3-C4 79°; C2-O3-C4-C5 -177°; C6-C7-N8-C9 -168°; C7-N8-C9-O10 -1°; N8-C9-C11-C12 45° | 4.9
4: C1-C2-O3-C4 -179°; C2-O3-C4-C5 180°; C6-C7-N8-C9 -170°; C7-N8-C9-O10 2°; N8-C9-C11-C12 -131° | 5.1
5: C1-C2-O3-C4 78°; C2-O3-C4-C5 5°; C6-C7-N8-C9 168°; C7-N8-C9-O10 -1°; N8-C9-C11-C12 -46° | 6.4

## CC(=O)N/C(=C/c1cccc(CCOC(=O)O)c1CO)[P@](C)CO

1: C1-C2-N4-C5 -178°; C2-N4-C5-C6 -10°; C5-C6-C7-C8 99°; C10-C11-C12-C13 80°; C11-C12-C13-O14 62°; hydrogen bond N4-H···O24 1.93 Å | 0.0
2: C1-C2-N4-C5 -177°; C2-N4-C5-C6 2°; C5-C6-C7-C8 112°; C10-C11-C12-C13 81°; C11-C12-C13-O14 -69°; hydrogen bond N4-H···O24 1.96 Å | 13.4
3: C1-C2-N4-C5 -179°; C2-N4-C5-C6 -5°; C5-C6-C7-C8 -103°; C10-C11-C12-C13 -86°; C11-C12-C13-O14 -178° | 15.3
4: C1-C2-N4-C5 178°; C2-N4-C5-C6 6°; C5-C6-C7-C8 54°; C10-C11-C12-C13 8°; C11-C12-C13-O14 -73°; hydrogen bond N4-H···O24 1.92 Å | 24.9
5: C1-C2-N4-C5 173°; C2-N4-C5-C6 -156°; C5-C6-C7-C8 -81°; C10-C11-C12-C13 7°; C11-C12-C13-O14 -69°; hydrogen bond O20-H···O24 1.92 Å | 27.3